Bonds broken and formed (computed, gas phase, 298.15 K, bond dissociation enthalpies in kJ/mol, ±2 kJ/mol)

C#CCC1C=CCCC1 + O -> C#CCO + C1=CCCCC1: ΔH 72 kJ/mol
  broken: C-C in C#CCC1C=CCCC1 264, O-H in O 496
  formed: C-O in C#CCO 337, C-H in C1=CCCCC1 351